## Tautomeric equilibria (computed, gas phase, 298.15 K, machine-learned potential, ±1.4 kJ/mol)

tautomer A	tautomer B	ΔH (A to B) (kJ/mol)	ΔG (A to B) (kJ/mol)	B at equilibrium (%)
O=C(C=CO)C[SiH3]	O=CC=C(O)C[SiH3]	3.9	4.3	15
O=C(C=CO)C[SiH3]	OC=CC(O)=C[SiH3]	61.3	61.6	<1
O=C(C=CO)C[SiH3]	O=CCC(=O)C[SiH3]	22.2	16.1	<1
O=C(C=CO)C[SiH3]	O=CCC(O)=C[SiH3]	55.6	51.6	<1